# Reaction enthalpies from bond strengths (calculated, isolated molecules, 298.15 K, bond dissociation enthalpies in kJ/mol, ±2 kJ/mol)

O=[N+]([O-])c1nc(O)cs1 + O → Oc1csc(O)n1 + O=[NH+][O-]: ΔH 4.6 kJ/mol
  broken: C-N in O=[N+]([O-])c1nc(O)cs1 278.5, O-H in O 496.4
  formed: C-O in Oc1csc(O)n1 475.8, N-H in O=[NH+][O-] 294.5

CC(CO)CCC=O + ClCl → O=CCCCl + CC(Cl)CO: ΔH -104.4 kJ/mol
  broken: C-C in CC(CO)CCC=O 368.0, Cl-Cl in ClCl 242.0
  formed: C-Cl in O=CCCCl 351.0, C-Cl in CC(Cl)CO 363.4